Relaxed molecules, calculated positions (Å). Atoms in the order of the SMILES, hydrogens last

## F[C@@H](Cl)[C@H]1CO1

10
F[C@@H](Cl)[C@H]1CO1
F 1.556 -0.800 0.559
C 0.218 -1.025 0.603
Cl -0.343 -0.873 2.281
C -0.522 -0.033 -0.244
C 0.098 1.230 -0.629
O -0.010 0.139 -1.555
H 0.035 -2.051 0.296
H -1.600 -0.105 -0.167
H -0.537 2.077 -0.847
H 1.104 1.441 -0.298

## CN(C)[C@@H]1COC(=O)[C@H]1O

21
CN(C)[C@@H]1COC(=O)[C@H]1O
C -1.830 0.186 -1.338
N -1.061 0.446 -0.130
C -0.888 1.884 0.036
C 0.219 -0.227 -0.191
C 0.065 -1.750 -0.257
O 1.274 -2.297 0.308
C 1.896 -1.353 1.032
O 2.972 -1.490 1.539
C 1.055 -0.091 1.071
O 1.865 1.049 1.142
H -2.787 0.698 -1.269
H -2.027 -0.880 -1.445
H -1.315 0.539 -2.243
H -0.340 2.333 -0.804
H -1.870 2.349 0.100
H -0.339 2.096 0.949
H 0.831 0.121 -1.041
H -0.019 -2.145 -1.264
H -0.787 -2.070 0.343
H 0.382 -0.161 1.936
H 2.702 0.764 1.529

## CP(C)CC(=N)c1ccco1

23
CP(C)CC(=N)c1ccco1
C 1.893 1.842 -0.759
P 1.694 0.297 0.208
C 3.197 -0.599 -0.351
C 0.466 -0.571 -0.885
C -0.894 0.056 -0.813
N -1.259 0.868 -1.733
C -1.720 -0.285 0.346
C -1.505 -1.056 1.448
C -2.696 -0.983 2.232
C -3.542 -0.176 1.546
O -2.969 0.261 0.398
H 2.708 2.424 -0.330
H 2.110 1.636 -1.809
H 0.980 2.431 -0.702
H 3.282 -0.613 -1.440
H 4.077 -0.112 0.065
H 3.175 -1.623 0.018
H 0.426 -1.614 -0.566
H 0.804 -0.527 -1.921
H -2.193 1.224 -1.534
H -0.599 -1.586 1.682
H -2.895 -1.462 3.173
H -4.543 0.170 1.730